**Geometry and vibrations of CCC[C@@H](SC)C(=O)NCSC, C8H17NOS2, calculated (gas phase, Å, at the energy minimum)**

29
CCC[C@@H](SC)C(=O)NCSC C8H17NOS2
C 0.68 -0.92 3.94
C 0.11 -0.66 2.56
C 0.97 -1.31 1.48
C 0.46 -1.09 0.04
S -1.16 -1.86 -0.17
C -1.25 -1.84 -1.98
C 0.54 0.40 -0.31
O 1.63 0.92 -0.51
N -0.63 1.08 -0.33
C -0.71 2.45 -0.74
S -1.30 2.69 -2.43
C 0.12 2.03 -3.32
H 1.69 -0.53 4.03
H 0.07 -0.44 4.71
H 0.71 -1.99 4.16
H 0.05 0.41 2.38
H -0.91 -1.04 2.50
H 1.03 -2.39 1.65
H 1.98 -0.91 1.52
H 1.15 -1.58 -0.64
H -0.40 -2.38 -2.40
H -1.27 -0.82 -2.36
H -2.17 -2.34 -2.26
H -1.48 0.54 -0.23
H -1.41 2.99 -0.11
H 0.28 2.89 -0.64
H -0.10 2.11 -4.38
H 1.02 2.60 -3.09
H 0.29 0.98 -3.08

Vibrational wavenumbers, cm⁻¹: 35, 41, 64, 74, 78, 85, 110, 130, 163, 179, 195, 219, 237, 253, 266, 294, 323, 390, 452, 524, 596, 637, 711, 725, 743, 758, 769, 797, 831, 892, 910, 961, 976, 983, 988, 1020, 1047, 1074, 1102, 1128, 1153, 1236, 1243, 1270, 1286, 1296, 1329, 1337, 1349, 1362, 1365, 1408, 1418, 1459, 1472, 1478, 1483, 1485, 1493, 1500, 1508, 1516, 1555, 1729, 3030, 3036, 3038, 3042, 3051, 3066, 3067, 3076, 3092, 3112, 3118, 3126, 3140, 3144, 3146, 3153, 3566
Zero-point energy: 155.1 kcal/mol
Entropy at 298.15 K (vibrations below 60 cm^-1 counted as 60): 538.1 J/(mol K)
Rotational constants (GHz): 1.010, 0.404, 0.342